**Bonds broken and formed (calculated, gas phase, 298.15 K, bond dissociation enthalpies in kJ/mol, machine-learned potential, ±3 kJ/mol)**

Brc1ccc2cc(Cc3ccccc3)oc2c1 + OO -> Oc1ccccc1 + OCc1cc2ccc(Br)cc2o1; broken C-C in Brc1ccc2cc(Cc3ccccc3)oc2c1 366, O-O in OO 210; formed C-O in Oc1ccccc1 466, C-O in OCc1cc2ccc(Br)cc2o1 322; ΔH 576 - 788 = -212 kJ/mol